# Effects of one substituent (calculated, gas phase, 298.15 K, ±0.02 eV)

## Addition of methanol to the carbonyl group with CO

{"substituent": "methylthio", "molecule": "CSCCC=O", "product": "COC(O)CCSC", "reaction_enthalpy_ev": -0.544}
{"substituent": "2-furyl", "molecule": "O=CCCc1ccco1", "product": "COC(O)CCc1ccco1", "reaction_enthalpy_ev": -0.535}
{"substituent": "vinyl", "molecule": "C=CCCC=O", "product": "C=CCCC(O)OC", "reaction_enthalpy_ev": -0.530}
{"substituent": "4-cyanophenyl", "molecule": "N#Cc1ccc(CCC=O)cc1", "product": "COC(O)CCc1ccc(C#N)cc1", "reaction_enthalpy_ev": -0.511}
{"substituent": "benzyl", "molecule": "O=CCCCc1ccccc1", "product": "COC(O)CCCc1ccccc1", "reaction_enthalpy_ev": -0.487}

## Bond dissociation enthalpy

{"substituent": "isopropyl", "molecule": "CC(C)c1cocc1N(C)C", "product": "CC(C)c1[c]occ1N(C)C + [H]", "bond_dissociation_enthalpy_ev": 5.149}
{"substituent": "phenyl", "molecule": "CN(C)c1cocc1-c1ccccc1", "product": "CN(C)c1co[c]c1-c1ccccc1 + [H]", "bond_dissociation_enthalpy_ev": 5.170}
{"substituent": "H", "molecule": "CN(C)c1ccoc1", "product": "CN(C)c1c[c]oc1 + [H]", "bond_dissociation_enthalpy_ev": 5.170}
{"substituent": "ethynyl", "molecule": "C#Cc1cocc1N(C)C", "product": "C#Cc1[c]occ1N(C)C + [H]", "bond_dissociation_enthalpy_ev": 5.201}
{"substituent": "chloro", "molecule": "CN(C)c1cocc1Cl", "product": "CN(C)c1co[c]c1Cl + [H]", "bond_dissociation_enthalpy_ev": 5.239}

{"substituent": "acetamido", "molecule": "CC(=O)NNC(=O)NC#N", "product": "CC(=O)N[N]C(=O)NC#N + [H]", "bond_dissociation_enthalpy_ev": 3.532}
{"substituent": "mercapto", "molecule": "N#CNC(=O)NS", "product": "N#CNC(=O)[N]S + [H]", "bond_dissociation_enthalpy_ev": 3.706}
{"substituent": "fluoromethyl", "molecule": "N#CNC(=O)NCF", "product": "N#CNC(=O)[N]CF + [H]", "bond_dissociation_enthalpy_ev": 4.776}
{"substituent": "difluoromethyl", "molecule": "N#CNC(=O)NC(F)F", "product": "N#CNC(=O)[N]C(F)F + [H]", "bond_dissociation_enthalpy_ev": 4.948}
{"substituent": "dihydroxyboryl", "molecule": "N#CNC(=O)NB(O)O", "product": "N#CNC(=O)[N]B(O)O + [H]", "bond_dissociation_enthalpy_ev": 5.221}